# Bond strengths of N#CC(=O)CCC(=O)OC(F)(F)F (calculated, isolated molecules, 298.15 K, from a machine-learned potential, ±0.6 kcal/mol)

bond	radicals formed	bond dissociation enthalpy (kcal/mol)
C-F	N#CC(=O)CCC(=O)O[C](F)F + [F] (fluorine atom)	127.1
C-C	[C]#N + O=[C]CCC(=O)OC(F)(F)F	105.9
C-O	N#CC(=O)CC[C]=O + [O]C(F)(F)F	104.0
C-O	N#CC(=O)CCC([O])=O + F[C](F)F	100.0
C-H	N#CC(=O)C[CH]C(=O)OC(F)(F)F + [H] (hydrogen atom)	96.9
C-C	[CH2]CC(=O)C#N + O=[C]OC(F)(F)F	93.7
C-H	N#CC(=O)[CH]CC(=O)OC(F)(F)F + [H] (hydrogen atom)	92.9
C-C	N#C[C]=O + [CH2]CC(=O)OC(F)(F)F	87.5
C-C	[CH2]C(=O)C#N + [CH2]C(=O)OC(F)(F)F	79.6